# Reaction enthalpies from bond strengths, calculated (isolated molecules, 298.15 K, bond dissociation enthalpies in kcal/mol, ±0.5 kcal/mol)

Cc1csc(Cl)n1 + chlorine (ClCl) → ClCc1csc(Cl)n1 + hydrogen chloride (Cl)
Broken: C-H in Cc1csc(Cl)n1 90.5, Cl-Cl in chlorine (ClCl) 57.8
Formed: C-Cl in ClCc1csc(Cl)n1 70.7, H-Cl in hydrogen chloride (Cl) 103.0
ΔH = 148.3 - 173.7 = -25.4 kcal/mol